**Bond dissociation enthalpies of CN(C)c1c[nH]c(S(C)(=O)=O)n1, computed (isolated molecules, 298.15 K, from a machine-learned potential, ±0.02 eV)**

| bond | radicals formed | bond dissociation enthalpy (eV) |
| --- | --- | --- |
| C-N | [CH3] + C[N]c1c[nH]c(S(C)(=O)=O)n1 | 3.037 |
| C-S | CN(C)c1c[nH]c([S](=O)=O)n1 + [CH3] | 3.198 |
| N-H | CN(C)C1=C[N]C(S(C)(=O)=O)=N1 + [H] | 3.609 |
| C-S | CN(C)c1c[nH][c]n1 + C[S](=O)=O | 3.729 |
| C-H | [CH2]N(C)c1c[nH]c(S(C)(=O)=O)n1 + [H] | 3.990 |
| C-N | C[N]C + CS(=O)(=O)c1n[c]c[nH]1 | 4.458 |
| C-H | [CH2]S(=O)(=O)c1nc(N(C)C)c[nH]1 + [H] | 4.523 |
| C-H | CN(C)c1[c][nH]c(S(C)(=O)=O)n1 + [H] | 4.821 |